# Computed conformers (gas phase, atoms numbered as in the SMILES, hydrogens last, ±0.4 kJ/mol)

## CC(C)(C)[C@@H]1CC[C@@H](CN)C1=O

{"conformer": "1", "shape": "C1-C2-C5-C6 -49°; C7-C8-C9-N10 65°; C8-C9-N10-H30 78°", "relative_energy_kj_per_mol": 0.0}
{"conformer": "2", "shape": "C1-C2-C5-C6 -49°; C7-C8-C9-N10 64°; C8-C9-N10-H30 -58°", "relative_energy_kj_per_mol": 4.2}
{"conformer": "3", "shape": "C1-C2-C5-C6 -168°; C7-C8-C9-N10 -67°; C8-C9-N10-H30 68°", "relative_energy_kj_per_mol": 5.1}
{"conformer": "4", "shape": "C1-C2-C5-C6 -49°; C7-C8-C9-N10 54°; C8-C9-N10-H30 154°", "relative_energy_kj_per_mol": 5.7}
{"conformer": "5", "shape": "C1-C2-C5-C6 71°; C7-C8-C9-N10 -64°; C8-C9-N10-H30 -61°", "relative_energy_kj_per_mol": 7.3}

## CC(C)(C)[C@@H]1CC[C@@H](OC(F)(F)F)C1=O

{"conformer": "1", "shape": "C1-C2-C5-C6 -50°; C7-C8-O9-C10 -127°; C8-O9-C10-F11 -178°", "relative_energy_kj_per_mol": 0.0}
{"conformer": "2", "shape": "C1-C2-C5-C6 72°; C7-C8-O9-C10 47°; C8-O9-C10-F11 42°", "relative_energy_kj_per_mol": 6.2}
{"conformer": "3", "shape": "C1-C2-C5-C6 -168°; C7-C8-O9-C10 -167°; C8-O9-C10-F11 140°", "relative_energy_kj_per_mol": 7.9}
{"conformer": "4", "shape": "C1-C2-C5-C6 64°; C7-C8-O9-C10 -172°; C8-O9-C10-F11 60°", "relative_energy_kj_per_mol": 10.0}
{"conformer": "5", "shape": "C1-C2-C5-C6 -63°; C7-C8-O9-C10 -101°; C8-O9-C10-F11 58°", "relative_energy_kj_per_mol": 11.0}

## CC(C)(C)[C@@H]1CC[C@H](OC(F)(F)F)C1=O

{"conformer": "1", "shape": "C1-C2-C5-C6 70°; C7-C8-O9-C10 160°; C8-O9-C10-F11 -60°", "relative_energy_kj_per_mol": 0.0}
{"conformer": "2", "shape": "C1-C2-C5-C6 -168°; C7-C8-O9-C10 103°; C8-O9-C10-F11 -176°", "relative_energy_kj_per_mol": 0.2}
{"conformer": "3", "shape": "C1-C2-C5-C6 58°; C7-C8-O9-C10 131°; C8-O9-C10-F11 57°", "relative_energy_kj_per_mol": 3.4}
{"conformer": "4", "shape": "C1-C2-C5-C6 -63°; C7-C8-O9-C10 -43°; C8-O9-C10-F11 -45°", "relative_energy_kj_per_mol": 9.4}

## CC(C)(C)[C@@H]1CC[C@@H]([Si](C)(C)C)C1=O

{"conformer": "1", "shape": "C1-C2-C5-C6 71°; C7-C8-Si9-C10 72°", "relative_energy_kj_per_mol": 0.0}
{"conformer": "2", "shape": "C1-C2-C5-C6 -64°; C7-C8-Si9-C10 -60°", "relative_energy_kj_per_mol": 6.1}

## CC(C)(C)[C@@H]1CC[C@H]([Si](C)(C)C)C1=O

{"conformer": "1", "shape": "C1-C2-C5-C6 -168°; C7-C8-Si9-C10 -58°", "relative_energy_kj_per_mol": 0.0}
{"conformer": "2", "shape": "C1-C2-C5-C6 56°; C7-C8-Si9-C10 -70°", "relative_energy_kj_per_mol": 8.8}

## CC(C)(C)[C@@H]1CC[C@@H](c2ccco2)C1=O

{"conformer": "1", "shape": "C1-C2-C5-C6 -48°; C7-C8-C9-C10 -127°", "relative_energy_kj_per_mol": 0.0}
{"conformer": "2", "shape": "C1-C2-C5-C6 72°; C7-C8-C9-C10 125°", "relative_energy_kj_per_mol": 0.6}
{"conformer": "3", "shape": "C1-C2-C5-C6 178°; C7-C8-C9-C10 131°", "relative_energy_kj_per_mol": 8.6}
{"conformer": "4", "shape": "C1-C2-C5-C6 56°; C7-C8-C9-C10 -132°", "relative_energy_kj_per_mol": 9.8}